Computed positions (Å) and forces (eV/Å, ±0.009), a distorted molecule. Atoms in the order of the SMILES, hydrogens last

Clc1ccc(/C=C\C=C/Cc2ccccc2)cc1:

Energy above the relaxed shape: 1.898 eV

Cl1: at (-5.031, -2.061, -4.146); force (0.003, -0.001, -0.002)
C2: at (-4.210, -1.136, -2.935); force (0.001, -0.016, 0.003)
C3: at (-2.957, -1.541, -2.497); force (0.000, -0.016, -0.040)
C4: at (-2.302, -0.795, -1.526); force (-0.019, 0.043, 0.024)
C5: at (-2.885, 0.357, -0.984); force (0.015, -0.047, -0.012)
C6: at (-2.233, 1.157, 0.060); force (-0.005, 0.009, -0.016)
C7: at (-0.920, 1.441, 0.175); force (0.002, -0.041, 0.036)
C8: at (0.120, 1.094, -0.778); force (0.014, 0.144, 0.506)
C9: at (1.442, 1.188, -0.561); force (0.460, -1.242, -3.007)
C10: at (2.326, 1.443, 0.516); force (-5.849, 3.499, 5.871)
C11: at (2.743, 0.392, 1.405); force (1.807, -1.639, -0.375)
C12: at (4.120, 0.314, 1.594); force (0.358, -0.464, 0.520)
C13: at (4.689, -0.793, 2.220); force (0.088, 0.132, 0.181)
C14: at (3.884, -1.832, 2.665); force (0.008, -0.038, -0.006)
C15: at (2.505, -1.763, 2.479); force (0.018, 0.143, 0.067)
C16: at (1.942, -0.661, 1.849); force (-0.206, 0.075, -0.049)
C17: at (-4.160, 0.721, -1.428); force (-0.020, 0.027, 0.019)
C18: at (-4.823, -0.009, -2.403); force (0.013, 0.007, 0.010)
H19: at (-2.507, -2.434, -2.906); force (-0.006, 0.010, 0.006)
H20: at (-1.342, -1.129, -1.163); force (0.019, -0.015, 0.010)
H21: at (-2.899, 1.571, 0.808); force (-0.001, 0.008, -0.009)
H22: at (-0.624, 2.017, 1.042); force (0.060, 0.013, 0.013)
H23: at (-0.206, 0.751, -1.753); force (0.097, 0.087, 0.017)
H24: at (2.110, 0.904, -1.367); force (-0.533, -0.210, -0.970)
H25: at (2.891, 2.321, 0.509); force (1.644, 0.799, -0.795)
H26: at (1.404, 2.056, 1.399); force (2.073, -1.172, -1.829)
H27: at (4.752, 1.123, 1.251); force (-0.010, -0.065, -0.084)
H28: at (5.761, -0.840, 2.359); force (-0.021, -0.012, 0.000)
H29: at (4.324, -2.691, 3.151); force (0.005, -0.018, -0.016)
H30: at (1.872, -2.569, 2.821); force (-0.004, 0.024, -0.003)
H31: at (0.871, -0.615, 1.694); force (-0.008, -0.018, -0.058)
H32: at (-4.637, 1.597, -1.006); force (0.005, -0.015, -0.008)
H33: at (-5.804, 0.283, -2.747); force (-0.008, 0.004, -0.006)